Reaction enthalpies from bond strengths (computed, isolated molecules, 298.15 K, bond dissociation enthalpies in kcal/mol, ±0.5 kcal/mol)

Nc1cc(Cl)ccn1 + Br (hydrogen bromide) -> Nc1cc(Cl)cc(Br)n1 + [H][H] (hydrogen)
Broken: C-H in Nc1cc(Cl)ccn1 107.7, Br-H in Br (hydrogen bromide) 87.2
Formed: C-Br in Nc1cc(Cl)cc(Br)n1 77.7, H-H in [H][H] (hydrogen) 104.1
ΔH = 194.9 - 181.8 = 13.1 kcal/mol